A relaxed molecule: computed positions (Å); atoms in the order of the SMILES, hydrogens last

## COC(=O)[C@@H]1CC[C@H]1C(F)F

21
COC(=O)[C@@H]1CC[C@H]1C(F)F
C -1.062 -3.315 -0.672
O -1.076 -1.887 -0.783
C -0.243 -1.255 0.056
O 0.471 -1.824 0.844
C -0.308 0.229 -0.130
C 0.235 0.831 -1.452
C 0.839 1.983 -0.618
C 0.722 1.080 0.629
C 0.298 1.693 1.927
F -0.861 2.394 1.771
F 1.239 2.581 2.348
H -1.356 -3.616 0.330
H -0.068 -3.700 -0.880
H -1.775 -3.672 -1.406
H -1.327 0.574 0.049
H 1.010 0.197 -1.880
H -0.494 1.079 -2.216
H 1.833 2.334 -0.882
H 0.158 2.829 -0.553
H 1.628 0.501 0.800
H 0.138 0.965 2.722

Angles: C1–O2–C3 115°, O2–C3–O4 124°, O2–C3–C5 111°, O4–C3–C5 125°, C3–C5–C6 118°, C3–C5–C8 117°, C6–C5–C8 88°, C5–C6–C7 88°, C6–C7–C8 88°, C5–C8–C7 89°, C5–C8–C9 118°, C7–C8–C9 119°, C8–C9–F10 111°, C8–C9–F11 110°, F10–C9–F11 107°